## Tautomeric equilibria, computed (isolated molecules, 298.15 K, from a machine-learned potential, ±2 kJ/mol)

tautomer A: tautomer B, ΔH (A to B) (kJ/mol), ΔG (A to B) (kJ/mol), B at equilibrium (%)
- O=C(CCCl)Oc1ccccc1: OC(=CCCl)Oc1ccccc1, 93, 94, <1